Computed enthalpies of homolysis of C=COCc1cc(OC2CC2)ncc1C(=O)Nc1nnc(Cl)[nH]1 (isolated molecules, 298.15 K, ±3 kJ/mol)

| bond | radicals formed | enthalpy of homolysis (kJ/mol) |
| --- | --- | --- |
| C-O | C=C[O] + [CH2]c1cc(OC2CC2)ncc1C(=O)Nc1nnc(Cl)[nH]1 | 234.9 |
| C-N | C=COCc1cc(OC2CC2)ncc1[C]=O + [NH]c1nnc(Cl)[nH]1 | 352.3 |
| C-O | C=COCc1cc([O])ncc1C(=O)Nc1nnc(Cl)[nH]1 + [CH]1CC1 | 356.8 |
| C-H | C=CO[CH]c1cc(OC2CC2)ncc1C(=O)Nc1nnc(Cl)[nH]1 + [H] | 372.4 |
| C-O | C=COCc1c[c]ncc1C(=O)Nc1nnc(Cl)[nH]1 + [O]C1CC1 | 389.2 |
| N-H | C=COCc1cc(OC2CC2)ncc1C(=O)NC1=NN=C(Cl)[N]1 + [H] | 401.4 |
| N-H | C=COCc1cc(OC2CC2)ncc1C(=O)[N]c1nnc(Cl)[nH]1 + [H] | 405.2 |
| C-Cl | C=COCc1cc(OC2CC2)ncc1C(=O)Nc1nn[c][nH]1 + [Cl] | 416.4 |
| C-C | [CH2]OC=C + O=C(Nc1nnc(Cl)[nH]1)c1[c]cc(OC2CC2)nc1 | 420.2 |
| C-O | [CH]=C + [O]Cc1cc(OC2CC2)ncc1C(=O)Nc1nnc(Cl)[nH]1 | 430.9 |
| C-H | C=COCc1cc(OC2CC2)n[c]c1C(=O)Nc1nnc(Cl)[nH]1 + [H] | 442.4 |
| C-H | C=COCc1cc(O[C]2CC2)ncc1C(=O)Nc1nnc(Cl)[nH]1 + [H] | 446.1 |
| C-C | C=COCc1[c]cnc(OC2CC2)c1 + O=[C]Nc1nnc(Cl)[nH]1 | 452.8 |
| C-H | C=COCc1cc(OC2[CH]C2)ncc1C(=O)Nc1nnc(Cl)[nH]1 + [H] | 457.0 |
| C-H | C=[C]OCc1cc(OC2CC2)ncc1C(=O)Nc1nnc(Cl)[nH]1 + [H] | 466.1 |
| C-H | [CH]=COCc1cc(OC2CC2)ncc1C(=O)Nc1nnc(Cl)[nH]1 + [H] | 471.3 |
| C-H | C=COCc1[c]c(OC2CC2)ncc1C(=O)Nc1nnc(Cl)[nH]1 + [H] | 481.2 |
| C-N | C=COCc1cc(OC2CC2)ncc1C([NH])=O + Clc1nn[c][nH]1 | 505.8 |